A relaxed molecule: calculated positions (Å); atoms in no particular order

H1: at (0.573, 0.113, -2.443)
H2: at (2.475, 0.326, 0.325)
C3: at (-1.624, -2.978, 1.211)
C4: at (-1.352, 0.325, 0.737)
H5: at (-2.429, 0.334, 0.854)
C6: at (1.461, 2.027, -2.461)
H7: at (1.201, 0.710, -4.077)
H8: at (-2.110, -3.772, 1.776)
C9: at (1.056, 0.888, -3.021)
H10: at (0.755, 3.327, -0.939)
H11: at (1.378, -1.437, 1.651)
H12: at (-2.191, -1.408, 2.574)
H13: at (2.310, 2.610, -0.604)
H14: at (-2.292, -2.670, 0.408)
C15: at (-0.733, 1.321, -0.009)
C16: at (1.317, 2.392, -1.007)
C17: at (-1.280, -1.790, 2.109)
C18: at (0.778, -0.667, 1.183)
C19: at (-0.607, -0.685, 1.344)
C20: at (1.398, 0.329, 0.437)
H21: at (1.941, 2.776, -3.082)
H22: at (-0.627, -2.123, 2.917)
C23: at (0.651, 1.339, -0.169)
H24: at (-0.721, -3.385, 0.755)
H25: at (-1.330, 2.096, -0.471)

Bonds of each atom but hydrogen, with their lengths:
C3: H8 1.089, H14 1.089, C17 1.528, H24 1.090
C4: H5 1.083, C15 1.390, C19 1.394
C6: C9 1.332, C16 1.506, H21 1.085
C9: H1 1.081, C6 1.332, H7 1.081
C15: C4 1.390, C23 1.393, H25 1.082
C16: C6 1.506, H10 1.093, H13 1.094, C23 1.502
C17: C3 1.528, H12 1.092, C19 1.503, H22 1.091
C18: H11 1.083, C19 1.394, C20 1.390
C19: C4 1.394, C17 1.503, C18 1.394
C20: H2 1.083, C18 1.390, C23 1.395
C23: C15 1.393, C16 1.502, C20 1.395

Double bond: C6=C9
Aromatic bonds: C4:C15, C4:C19, C15:C23, C18:C19, C18:C20, C20:C23

SMILES: C=CCc1ccc(CC)cc1

Atoms in the order of the SMILES: C9, C6, C16, C23, C15, C4, C19, C17, C3, C18, C20